Electron affinities of radicals (computed, isolated molecules, 298.15 K, machine-learned potential, ±0.5 kcal/mol)

radical	anion	electron affinity (kcal/mol)
[O]Cc1csc(Cl)n1	[O-]Cc1csc(Cl)n1	55.5
O=Cc1nc([S])cs1	O=Cc1nc([S-])cs1	64.7
O=[N+]([O-])c1csc([S])n1	O=[N+]([O-])c1csc([S-])n1	79.0